Vibrations (calculated, gas phase, harmonic)

**O=C(Nc1cnnnc1/C=N\O)Nc1cccc2nscc12, C12H9N7O2S**

Frequencies (harmonic, cm-1): 18, 22, 45, 64, 70, 93, 106, 135, 166, 201, 215, 255, 262, 279, 282, 359, 380, 402, 419, 444, 469, 483, 496, 520, 538, 545, 555, 590, 617, 628, 646, 678, 706, 740, 759, 769, 790, 793, 798, 830, 863, 871, 882, 897, 905, 909, 924, 939, 963, 993, 997, 1020, 1047, 1087, 1126, 1166, 1210, 1231, 1249, 1268, 1316, 1326, 1334, 1358, 1372, 1388, 1406, 1415, 1415, 1472, 1532, 1536, 1583, 1588, 1632, 1656, 1697, 1780, 3190, 3193, 3202, 3218, 3245, 3250, 3480, 3632, 3797
Zero-point energy: 5.873 eV
Entropy at 298.15 K (vibrations below 60 cm^-1 counted as 60): 574.3 J/(mol K)
Rotational constants (GHz): 0.462, 0.205, 0.177

**O=C(Nc1cnno1)C1CCCCCC1, C10H15N3O2**

Frequencies (harmonic, cm-1): 24, 42, 59, 91, 118, 159, 184, 209, 252, 299, 314, 332, 344, 377, 401, 484, 486, 511, 538, 669, 699, 714, 723, 746, 784, 800, 834, 846, 869, 900, 909, 962, 979, 1009, 1022, 1039, 1050, 1061, 1081, 1110, 1138, 1146, 1179, 1208, 1222, 1239, 1266, 1282, 1297, 1315, 1338, 1347, 1368, 1376, 1382, 1397, 1401, 1404, 1419, 1460, 1488, 1492, 1495, 1496, 1503, 1515, 1557, 1627, 1779, 3012, 3015, 3018, 3022, 3024, 3037, 3047, 3065, 3067, 3072, 3076, 3084, 3098, 3340, 3641
Zero-point energy: 6.868 eV
Entropy at 298.15 K (vibrations below 60 cm^-1 counted as 60): 489.5 J/(mol K)
Rotational constants (GHz): 1.766, 0.254, 0.239

**O=C(Nc1cnno1)[C@@H]1CCCCC[C@@H]1Cl, C10H14ClN3O2**

Frequencies (harmonic, cm-1): 31, 44, 69, 92, 120, 134, 167, 179, 191, 216, 284, 324, 336, 341, 362, 391, 465, 520, 555, 574, 590, 650, 672, 714, 722, 745, 757, 794, 803, 852, 873, 895, 903, 961, 967, 987, 1004, 1034, 1058, 1081, 1094, 1110, 1138, 1169, 1181, 1204, 1254, 1264, 1274, 1280, 1292, 1300, 1327, 1354, 1371, 1371, 1380, 1399, 1402, 1410, 1415, 1456, 1482, 1490, 1497, 1501, 1512, 1575, 1626, 1768, 3023, 3025, 3036, 3041, 3048, 3068, 3076, 3078, 3081, 3083, 3087, 3098, 3339, 3556
Zero-point energy: 6.632 eV
Entropy at 298.15 K (vibrations below 60 cm^-1 counted as 60): 508.2 J/(mol K)
Rotational constants (GHz): 1.109, 0.247, 0.227